## Computed vibrations (isolated molecules, harmonic)

### N[C@H](/C=N/O)[C@@]1(/C=N/[C@]2(CO)CC[C@H](CCO)SCS2)C[C@@H]1Br, C14H24BrN3O3S2

Harmonic vibrations (cm^-1): 14, 33, 36, 47, 53, 58, 67, 76, 84, 100, 106, 133, 154, 165, 167, 188, 199, 220, 230, 239, 243, 265, 269, 276, 291, 299, 313, 330, 353, 372, 379, 390, 396, 403, 421, 441, 445, 512, 523, 569, 594, 611, 635, 639, 685, 697, 711, 787, 789, 821, 834, 860, 865, 902, 912, 925, 939, 944, 954, 963, 974, 994, 1004, 1025, 1048, 1067, 1069, 1070, 1075, 1085, 1099, 1103, 1122, 1142, 1150, 1161, 1173, 1215, 1219, 1228, 1228, 1241, 1244, 1252, 1280, 1284, 1308, 1317, 1327, 1336, 1346, 1361, 1364, 1376, 1382, 1405, 1408, 1420, 1427, 1433, 1436, 1471, 1479, 1483, 1484, 1494, 1509, 1532, 1657, 1703, 1720, 3006, 3006, 3016, 3019, 3026, 3045, 3046, 3056, 3057, 3076, 3092, 3099, 3105, 3108, 3110, 3120, 3136, 3204, 3231, 3488, 3568, 3776, 3842, 3857
Zero-point energy: 10.461 eV
Entropy at 298.15 K (vibrations below 60 cm^-1 counted as 60): 731.5 J/(mol K)
Rotational constants (GHz): 0.190, 0.163, 0.121

### C#CCC(C)(C)C(C)C, C9H16

Harmonic vibrations (cm^-1): 13, 86, 134, 199, 233, 234, 265, 282, 303, 331, 347, 358, 403, 420, 429, 494, 582, 640, 648, 700, 856, 906, 923, 935, 952, 966, 974, 996, 1023, 1092, 1138, 1168, 1205, 1231, 1257, 1299, 1346, 1365, 1380, 1403, 1406, 1417, 1428, 1476, 1492, 1493, 1498, 1512, 1516, 1518, 1519, 1527, 2171, 3028, 3031, 3034, 3035, 3039, 3042, 3083, 3100, 3101, 3105, 3108, 3117, 3121, 3122, 3130, 3463
Zero-point energy: 6.147 eV
Entropy at 298.15 K (vibrations below 60 cm^-1 counted as 60): 423.0 J/(mol K)
Rotational constants (GHz): 2.029, 1.250, 1.086

### O[C@H]1CCC[C@@H](O)N1, C5H11NO2

Harmonic vibrations (cm^-1): 146, 157, 279, 286, 320, 372, 407, 439, 443, 533, 570, 575, 823, 877, 879, 935, 935, 988, 1063, 1086, 1092, 1134, 1141, 1151, 1206, 1226, 1274, 1300, 1317, 1350, 1368, 1370, 1383, 1414, 1435, 1443, 1479, 1490, 1494, 1504, 2984, 2988, 3026, 3034, 3037, 3092, 3103, 3106, 3506, 3805, 3805
Zero-point energy: 4.598 eV
Entropy at 298.15 K (vibrations below 60 cm^-1 counted as 60): 355.5 J/(mol K)
Rotational constants (GHz): 3.036, 1.753, 1.197

### O=C(Nc1cc(CO)cs1)Nc1nscc1Cl, C9H8ClN3O2S2

Harmonic vibrations (cm^-1): 23, 28, 49, 71, 78, 99, 129, 154, 164, 202, 239, 286, 304, 321, 331, 365, 398, 434, 449, 478, 515, 544, 558, 574, 639, 661, 683, 717, 719, 749, 756, 776, 805, 815, 824, 864, 865, 930, 966, 979, 1032, 1063, 1094, 1169, 1192, 1198, 1230, 1268, 1321, 1346, 1354, 1416, 1435, 1456, 1507, 1516, 1547, 1583, 1593, 1637, 1769, 3028, 3095, 3210, 3236, 3257, 3478, 3618, 3833
Zero-point energy: 4.651 eV
Entropy at 298.15 K (vibrations below 60 cm^-1 counted as 60): 546.2 J/(mol K)
Rotational constants (GHz): 0.709, 0.152, 0.126

### N#Cc1cc(C=O)on1, C5H2N2O2

Harmonic vibrations (cm^-1): 114, 122, 145, 221, 263, 450, 482, 534, 594, 640, 688, 774, 846, 982, 1003, 1018, 1039, 1142, 1256, 1400, 1446, 1463, 1624, 1760, 2305, 3003, 3296
Zero-point energy: 1.774 eV
Entropy at 298.15 K (vibrations below 60 cm^-1 counted as 60): 359.2 J/(mol K)
Rotational constants (GHz): 5.299, 0.953, 0.808